Bonds broken and formed, computed (isolated molecules, 298.15 K, bond dissociation enthalpies in kJ/mol, ±2 kJ/mol)

C=C(C)C(O)C=CC(=O)F + N (ammonia) -> C=C(C)C(O)C=CN + O=CF
Broken: C-C in C=C(C)C(O)C=CC(=O)F 459.1, N-H in N (ammonia) 448.6
Formed: C-N in C=C(C)C(O)C=CN 433.5, C-H in O=CF 423.3
ΔH = 907.7 - 856.8 = 50.9 kJ/mol

C=CCC(=O)C=CC(O)C(=O)OC + Br (hydrogen bromide) -> CBr (bromomethane) + C=CCC(=O)C=CC(O)C(=O)O
Broken: C-O in C=CCC(=O)C=CC(O)C(=O)OC 381.9, Br-H in Br (hydrogen bromide) 364.7
Formed: C-Br in CBr (bromomethane) 293.5, O-H in C=CCC(=O)C=CC(O)C(=O)O 469.9
ΔH = 746.6 - 763.4 = -16.8 kJ/mol

C=CCC(=O)C=CCO + S (hydrogen sulfide) -> OCC=CS + C=CCC=O
Broken: C-C in C=CCC(=O)C=CCO 401.0, S-H in S (hydrogen sulfide) 380.5
Formed: C-S in OCC=CS 363.1, C-H in C=CCC=O 371.7
ΔH = 781.5 - 734.8 = 46.7 kJ/mol